# Calculated conformers of C#CC[C@H](N)Cc1ccccc1 (gas phase, atoms numbered as in the SMILES, hydrogens last, ±0.1 kcal/mol)

conformer,shape,ΔE (kcal/mol)
1,C2-C3-C4-N5 -63°; C3-C4-N5-H17 60°; C3-C4-C6-C7 -178°; C4-C6-C7-C8 -101°,0.00
2,C2-C3-C4-N5 -175°; C3-C4-N5-H17 66°; C3-C4-C6-C7 -176°; C4-C6-C7-C8 -99°,0.36
3,C2-C3-C4-N5 60°; C3-C4-N5-H17 -58°; C3-C4-C6-C7 -59°; C4-C6-C7-C8 102°,0.38
4,C2-C3-C4-N5 -176°; C3-C4-N5-H17 -61°; C3-C4-C6-C7 63°; C4-C6-C7-C8 88°,0.52
5,C2-C3-C4-N5 63°; C3-C4-N5-H17 -179°; C3-C4-C6-C7 -177°; C4-C6-C7-C8 -99°,0.60